## Conformers, computed (isolated molecules, atoms numbered as in the SMILES, hydrogens last, ±0.4 kJ/mol)

### CC(C)COc1cccc(Cc2ccccc2)c1

conformer: shape | relative energy (kJ/mol)
- 1: C1-C2-C4-O5 -64°; C2-C4-O5-C6 -178°; C4-O5-C6-C7 176°; C9-C10-C11-C12 -159°; C10-C11-C12-C13 -105° | 0.00
- 2: C1-C2-C4-O5 60°; C2-C4-O5-C6 -176°; C4-O5-C6-C7 -4°; C9-C10-C11-C12 -49°; C10-C11-C12-C13 -67° | 1.26
- 3: C1-C2-C4-O5 178°; C2-C4-O5-C6 176°; C4-O5-C6-C7 5°; C9-C10-C11-C12 -120°; C10-C11-C12-C13 -123° | 1.68
- 4: C1-C2-C4-O5 -62°; C2-C4-O5-C6 -179°; C4-O5-C6-C7 0°; C9-C10-C11-C12 72°; C10-C11-C12-C13 -120° | 2.48
- 5: C1-C2-C4-O5 -62°; C2-C4-O5-C6 179°; C4-O5-C6-C7 179°; C9-C10-C11-C12 -88°; C10-C11-C12-C13 90° | 2.70

### C=C[C@H](O)[C@H](O)Cc1ccc(N)cc1

- 1: C1-C2-C3-O4 -115°; C2-C3-O4-H19 48°; C2-C3-C5-O6 61°; C3-C5-O6-H21 50°; C3-C5-C7-C8 -64°; hydrogen bond O6-H···O4 2.24 Å | 0.00
- 2: C1-C2-C3-O4 -141°; C2-C3-O4-H19 -169°; C2-C3-C5-O6 177°; C3-C5-O6-H21 -168°; C3-C5-C7-C8 173°; hydrogen bond O4-H···O6 2.18 Å | 0.06
- 3: C1-C2-C3-O4 -5°; C2-C3-O4-H19 -63°; C2-C3-C5-O6 -180°; C3-C5-O6-H21 -37°; C3-C5-C7-C8 61°; hydrogen bond O6-H···O4 2.18 Å | 1.05
- 4: C1-C2-C3-O4 -115°; C2-C3-O4-H19 45°; C2-C3-C5-O6 63°; C3-C5-O6-H21 52°; C3-C5-C7-C8 -167° | 4.76
- 5: C1-C2-C3-O4 -132°; C2-C3-O4-H19 57°; C2-C3-C5-O6 -61°; C3-C5-O6-H21 48°; C3-C5-C7-C8 55° | 5.43